Vibrations of NN[C@@H]1CSC[C@@H]2CCC[C@H]21, C8H16N2S, computed (gas phase, harmonic)

Frequencies (harmonic, cm-1): 63, 90, 128, 155, 180, 232, 277, 301, 328, 347, 395, 424, 467, 526, 590, 636, 746, 774, 784, 826, 843, 863, 893, 923, 928, 965, 997, 1019, 1035, 1070, 1087, 1100, 1135, 1143, 1156, 1169, 1202, 1221, 1236, 1255, 1258, 1281, 1291, 1299, 1307, 1329, 1333, 1346, 1359, 1375, 1396, 1409, 1468, 1474, 1494, 1501, 1514, 1522, 1681, 2922, 2995, 3013, 3032, 3034, 3039, 3045, 3067, 3089, 3097, 3100, 3106, 3117, 3425, 3540, 3571
Zero-point energy: 152.0 kcal/mol
Entropy at 298.15 K (vibrations below 60 cm^-1 counted as 60): 428.2 J/(mol K)
Rotational constants (GHz): 1.136, 0.882, 0.523